Computed acidities of NCc1cc(-c2ccco2)n[nH]1 (gas phase, 298.15 K, machine-learned potential, ±2 kJ/mol):

| ion formed | atom | deprotonation enthalpy (kJ/mol) |
| --- | --- | --- |
| NCc1cc(-c2ccco2)n[n-]1 | N | 1445 |
| [NH-]Cc1cc(-c2ccco2)n[nH]1 | N | 1580 |